# Calculated electron affinities of radicals (isolated molecules, 298.15 K, ±1.9 kJ/mol)

| radical | anion | electron affinity (kJ/mol) |
| --- | --- | --- |
| [CH2]C(=O)OCSCCl | [CH2-]C(=O)OCSCCl | 219.2 |